Bonds broken and formed (computed, gas phase, 298.15 K, bond dissociation enthalpies in kcal/mol, machine-learned potential, ±0.5 kcal/mol):

CCCC(C)SC + hydrogen chloride, Cl -> CSC(C)CCCl + methane, C
Broken: C-C in CCCC(C)SC 89.1, Cl-H in hydrogen chloride, Cl 103.0
Formed: C-Cl in CSC(C)CCCl 85.5, C-H in methane, C 104.7
ΔH = 192.1 - 190.2 = 1.9 kcal/mol

CC(=O)c1cccc(C(C)C)c1 + bromine, BrBr -> CC(=O)c1cccc(Br)c1 + CC(C)Br
Broken: C-C in CC(=O)c1cccc(C(C)C)c1 101.1, Br-Br in bromine, BrBr 46.0
Formed: C-Br in CC(=O)c1cccc(Br)c1 81.7, C-Br in CC(C)Br 71.2
ΔH = 147.1 - 152.9 = -5.8 kcal/mol